**Computed conformers (isolated molecules, atoms numbered as in the SMILES, hydrogens last, ±0.004 eV)**

**CC(=O)[C@@H]1CCCCCC[C@]1(C=O)/N=C\n1ncc2c1CCCS2**

conformer: shape | energy above the lowest (eV)
1: C1-C2-C4-C5 -131°; C10-C11-C12-O13 89°; C10-C11-N14-C15 156°; N14-C15-N16-N17 -3° | 0.000
2: C1-C2-C4-C5 -50°; C10-C11-C12-O13 58°; C10-C11-N14-C15 76°; N14-C15-N16-N17 -9° | 0.068
3: C1-C2-C4-C5 -80°; C10-C11-C12-O13 83°; C10-C11-N14-C15 -175°; N14-C15-N16-N17 -37° | 0.181
4: C1-C2-C4-C5 13°; C10-C11-C12-O13 45°; C10-C11-N14-C15 66°; N14-C15-N16-N17 8° | 0.182
5: C1-C2-C4-C5 -106°; C10-C11-C12-O13 -167°; C10-C11-N14-C15 79°; N14-C15-N16-N17 -10° | 0.184

**CC(=O)[C@@H]1CCCCCN1P(C)C**

1: C1-C2-C4-C5 -140°; C9-N10-P11-C12 -52° | 0.000
2: C1-C2-C4-C5 90°; C9-N10-P11-C12 -57° | 0.057
3: C1-C2-C4-C5 171°; C9-N10-P11-C12 -50° | 0.062
4: C1-C2-C4-C5 -51°; C9-N10-P11-C12 -45° | 0.082
5: C1-C2-C4-C5 166°; C9-N10-P11-C12 -55° | 0.104

**CC(=O)[C@@H]1CCCCOC1**

1: C1-C2-C4-C5 -84° | 0.000
2: C1-C2-C4-C5 86° | 0.022
3: C1-C2-C4-C5 -155° | 0.028
4: C1-C2-C4-C5 -169° | 0.028

**CC(=O)[C@@H]1CCCCOCC1**

1: C1-C2-C4-C5 -85° | 0.000
2: C1-C2-C4-C5 -76° | 0.019
3: C1-C2-C4-C5 -86° | 0.061
4: C1-C2-C4-C5 54° | 0.084
5: C1-C2-C4-C5 68° | 0.117

**CC(=O)[C@@H]1CCCN([C@H](O)c2ccccc2CCO)C1**

1: C1-C2-C4-C5 -151°; C7-N8-C9-O10 -59°; N8-C9-O10-H32 -64°; N8-C9-C11-C12 44°; C15-C16-C17-C18 95°; C2 on C4 equatorial; C9 on N8 axial; hydrogen bond O19-H···O10 1.98 Å | 0.000
2: C1-C2-C4-C5 174°; C7-N8-C9-O10 63°; N8-C9-O10-H32 172°; N8-C9-C11-C12 107°; C15-C16-C17-C18 1°; C2 on C4 axial; C9 on N8 equatorial | 0.026
3: C1-C2-C4-C5 -180°; C7-N8-C9-O10 -173°; N8-C9-O10-H32 -80°; N8-C9-C11-C12 34°; C15-C16-C17-C18 -93°; C2 on C4 equatorial; C9 on N8 equatorial | 0.059
4: C1-C2-C4-C5 -58°; C7-N8-C9-O10 -75°; N8-C9-O10-H32 -76°; N8-C9-C11-C12 -2°; C15-C16-C17-C18 82°; C2 on C4 equatorial; C9 on N8 equatorial | 0.065
5: C1-C2-C4-C5 30°; C7-N8-C9-O10 67°; N8-C9-O10-H32 169°; N8-C9-C11-C12 110°; C15-C16-C17-C18 -84°; C2 on C4 equatorial; C9 on N8 axial | 0.085

**CC(=O)[C@@H]1CCCN1**

1: C1-C2-C4-C5 -79°; hydrogen bond N8-H···O3 2.14 Å | 0.000
2: C1-C2-C4-C5 88° | 0.064
3: C1-C2-C4-C5 161° | 0.081